Electron affinities of radicals, calculated (isolated molecules, 298.15 K, ±0.4 kcal/mol)

radical	anion	electron affinity (kcal/mol)
C[N]C(=O)CF	C[N-]C(=O)CF	66.3
CNC(=O)[CH]F	CNC(=O)[CH-]F	31.4
N#C[CH]C(=S)OCF	N#C[CH-]C(=S)OCF	76.1
COC(=O)[CH]CC(=O)O	COC(=O)[CH-]CC(=O)O	58.5
COC(=O)C[CH]C(=O)O	COC(=O)C[CH-]C(=O)O	43.4
COC(=O)CCC([O])=O	COC(=O)CCC(=O)[O-]	82.2
N#C[CH]C1CCO1	N#C[CH-]C1CCO1	46.3
[O]C(=O)N1CCN=N1	O=C([O-])N1CCN=N1	91.2
[O][SiH2]OCS	[O-][SiH2]OCS	85.8
O[SiH2]OC[S]	O[SiH2]OC[S-]	65.7